# Geometry, calculated (isolated molecules, Å, at the energy minimum)

## c1ccc(C[C@H]2C=C[C@@H](c3ccco3)C=C2)cc1, C17H16O

Rotational constants (GHz): 0.571, 0.440, 0.306

34
C17H16O
C 2.4303 -0.0038 -1.2562
H 2.1648 3.1065 1.5987
C -0.2035 0.8926 2.0689
C -1.7116 -1.8352 -0.5108
C 0.4353 1.7132 1.1989
H 2.9603 1.9636 -1.9366
H 0.7756 2.3486 -3.0419
C 1.4473 -0.9867 -1.2266
C -0.9083 -2.2497 0.6832
C -2.3796 -0.5109 -0.3044
C -0.8584 -1.8391 -1.8051
C 1.3581 1.9080 3.2185
H -0.9646 0.6045 -2.9780
H -1.5294 -1.7007 -2.6553
H -0.4454 -3.2296 0.6397
C -0.7292 -1.4931 1.7644
H -3.0401 -0.1698 -1.0941
H 0.2211 1.8094 0.1484
H -2.6989 1.2169 0.8349
C 1.4571 2.3783 1.9530
C 0.2124 -0.7837 -1.8437
H -0.4072 -2.8279 -1.9110
H 3.3790 -0.1784 -0.7683
C -1.3036 -0.1093 1.9143
H 1.6413 -1.9227 -0.7198
H -1.8878 -0.0724 2.8409
H -2.4890 -2.5910 -0.6749
C -0.0132 0.4318 -2.4908
O 0.3488 0.9979 3.3128
H -0.1233 -1.8540 2.5864
C -2.1957 0.2603 0.7657
H 1.8941 2.1092 4.1272
C 0.9685 1.4167 -2.5286
C 2.1949 1.2007 -1.9097

## c1ccc(C[C@H]2C=C[C@H](c3ccco3)C=C2)cc1, C17H16O

Rotational constants (GHz): 1.370, 0.165, 0.159

34
C17H16O
C -4.1479 1.1741 -1.6913
H -3.3546 0.2842 1.9768
H 2.3051 -2.5410 1.0148
C 1.3093 0.1348 -0.9673
H 3.3546 1.7960 0.1977
C -1.8181 -1.1265 0.2486
C 0.1034 0.3415 -0.4384
C 2.2523 -0.9359 -0.5042
H 0.1307 -2.1599 1.9648
H -4.3690 1.4164 -2.7214
C -2.8830 -0.1167 -0.0778
C 1.6749 -1.7538 0.6205
C 3.5643 -0.3432 -0.0981
H -2.1593 -1.7655 1.0664
H -5.5788 2.5600 -0.8886
H 6.0146 1.6079 0.8704
C -4.8270 1.8172 -0.6630
H -0.7100 0.1884 1.5104
C -0.4795 -0.4796 0.6710
C -3.1839 0.2145 -1.3981
C -4.5364 1.4945 0.6589
O 4.6016 -1.2184 0.0374
C 5.6805 -0.4936 0.4451
H 1.6561 0.7663 -1.7762
H 6.5877 -1.0478 0.5974
C 0.4712 -1.5347 1.1467
C -3.5719 0.5359 0.9458
C 5.3555 0.8141 0.5675
C 3.9692 0.9137 0.2132
H 2.4636 -1.6075 -1.3456
H -2.6587 -0.2855 -2.2021
H -1.6344 -1.7713 -0.6124
H -0.5179 1.1361 -0.8338
H -5.0642 1.9851 1.4647

## c1ccc([C@H]2C=C[C@H](c3ccco3)C=C2)cc1, C16H14O

Rotational constants (GHz): 1.867, 0.199, 0.196

31
C16H14O
C 3.2584 -2.1582 0.1375
C -0.6464 0.1423 -0.9772
C 4.9476 -1.2230 1.2485
C -4.0194 1.7850 -1.6788
C -3.7548 1.5636 0.7010
H 0.3583 -2.4603 1.1071
H 2.6710 -2.7853 -0.5091
H 1.3245 -0.3657 2.1712
C 2.7878 -1.1377 0.8976
H -1.9265 0.6490 1.3587
H -5.4735 2.4428 -0.2436
C -2.7778 1.1838 -1.8683
C -4.5105 1.9758 -0.3936
H -2.3974 1.0360 -2.8713
H -4.1316 1.7086 1.7037
C -0.5522 -1.1835 -0.2788
H 2.0878 1.5361 0.6726
H -4.5999 2.1025 -2.5337
C 1.4337 -0.5329 1.0924
C 0.4310 1.0890 -0.5283
H 0.4301 2.0693 -0.9898
C 4.6727 -2.2136 0.3686
C -2.0150 0.7706 -0.7795
H -0.5308 -0.0260 -2.0539
H 5.3820 -2.8979 -0.0609
O 3.8100 -0.5544 1.5864
C -2.5158 0.9669 0.5080
C 0.3627 -1.4817 0.6428
C 1.3443 0.7990 0.3965
H 5.8505 -0.8796 1.7177
H -1.3009 -1.9206 -0.5436

## c1ccc([C@H]2C=C[C@H](c3cccs3)C=C2)cc1, C16H14S

Rotational constants (GHz): 1.672, 0.184, 0.177

31
C16H14S
C -2.2933 0.5599 -0.0918
C 0.7162 -1.2890 -0.5880
C 4.1713 -1.1680 0.3683
C 3.0460 -0.5662 -0.1224
C 5.3386 -0.8710 -0.3895
C -0.8765 0.6446 -0.6319
H -0.2471 2.2579 0.7366
H 1.0031 -2.2707 -0.9449
H -3.1447 1.8188 -1.6023
C 0.0395 1.2773 0.3760
C -4.6379 1.1447 -0.2132
H -0.9155 1.2909 -1.5160
H 4.1591 -1.8010 1.2437
H -5.4426 1.6691 -0.7092
C -0.3880 -0.7100 -1.0580
H -5.8998 0.3204 1.3148
C 1.6391 -0.6493 0.4115
S 3.4131 0.3706 -1.5202
H 1.7049 -1.2990 1.2921
H 6.3227 -1.2504 -0.1631
H -1.7484 -0.7208 1.5381
C 1.1441 0.7012 0.8486
C -3.8511 -0.2838 1.5541
C -3.3420 1.2286 -0.7163
H -0.9983 -1.2347 -1.7832
H 5.7609 0.3380 -2.1773
H -4.0449 -0.8750 2.4381
C 5.0728 -0.0461 -1.4436
C -4.8949 0.3886 0.9231
C -2.5605 -0.1978 1.0492
H 1.7541 1.2223 1.5764

## c1coc([C@H]2C=C[C@@H](c3cccs3)C=C2)c1, C14H12OS

Rotational constants (GHz): 1.007, 0.287, 0.250

28
C14H12OS
H 0.4171 2.5865 1.4440
C 1.1884 -0.8024 1.4847
C -1.1687 1.0478 1.4195
H 2.8158 -4.0413 -1.1440
H -1.0591 -0.0109 -1.2680
H -2.3820 1.2483 -3.1740
C 2.0603 -0.8386 -0.9875
C -1.2827 -0.4379 1.6055
H -2.2862 -0.8368 1.6870
S -2.8196 2.8457 0.0117
C 0.2607 1.5148 1.4614
H 1.9236 0.1891 -1.2747
C 1.7790 -1.3669 0.2305
C 2.5587 -1.9188 -1.7886
H 2.3112 1.0995 1.4848
C 2.5381 -3.0147 -0.9950
H -1.7196 1.5435 2.2258
C 1.3077 0.6926 1.4845
C -3.0443 2.6482 -1.6739
H -0.3915 -2.3280 1.7447
C -1.8089 1.4600 0.1138
O 2.0665 -2.6995 0.2437
H 2.8890 -1.8795 -2.8112
C -2.3689 1.5563 -2.1400
H 1.7745 -1.2053 2.3183
C -0.2375 -1.2620 1.6356
C -1.6589 0.8748 -1.1138
H -3.6628 3.3358 -2.2248

## c1coc([C@H]2C=C[C@H](c3cccs3)C=C2)c1, C14H12OS

Rotational constants (GHz): 1.870, 0.209, 0.204

28
C14H12OS
C 4.8062 0.9213 0.2425
H -0.9523 0.6879 2.1400
H 5.7238 0.8138 0.7896
H 1.1065 -0.7807 -2.1654
C -4.8350 -1.0587 0.4952
H -5.9031 -0.9235 0.5648
C -0.6263 -0.0681 -1.2356
C -2.6102 -0.4351 0.2116
C 2.7494 0.3398 -0.2328
C -1.3644 0.3848 -0.0070
C -4.2186 -2.2688 0.6288
C 1.5173 -0.4811 -0.0183
C 0.7840 -0.0240 1.2140
H 1.8593 -1.5098 0.1468
H 1.3525 -0.0143 2.1355
C 3.0535 1.3751 -1.0553
H 4.9833 2.5379 -1.1943
H -1.7173 1.4094 -0.1712
H -1.1977 -0.0932 -2.1556
C 4.4007 1.7546 -0.7436
C -0.4877 0.3705 1.2144
H -4.1847 1.0291 0.1192
S -2.5188 -2.1363 0.4646
C -3.9076 -0.0063 0.2551
O 3.8130 0.0481 0.5690
H -4.6705 -3.2285 0.8133
C 0.6476 -0.4572 -1.2393
H 2.3970 1.8134 -1.7859